## Reaction thermochemistry (computed, gas phase, 298.15 K, ±4 kJ/mol)

reaction: reaction enthalpy (kJ/mol); Gibbs energy of reaction (kJ/mol)
- COc1ccc2ccc(C(C)(C)C)cc2n1 + O[N+](=O)[O-] (nitric acid) = COc1ccc2ccc(C(C)(C)C)c([N+](=O)[O-])c2n1 + O (water): -95; -87
- COc1ccc2ccc(C(C)(C)C)cc2n1 + C (methane) = CC(C)C (isobutane) + COc1ccc2ccc(C)cc2n1: 13; 1
- COc1ccc2ccc(C(C)(C)C)cc2n1 + O[N+](=O)[O-] (nitric acid) = COc1ccc2c([N+](=O)[O-])cc(C(C)(C)C)cc2n1 + O (water): -117; -111
- COc1ccc2ccc(C(C)(C)C)cc2n1 + ClCl (chlorine) = COc1ccc2ccc(C(C)(C)CCl)cc2n1 + Cl (hydrogen chloride): -119; -116
- COc1ccc2ccc(C(C)(C)C)cc2n1 + ClCl (chlorine) = COc1cc(Cl)c2ccc(C(C)(C)C)cc2n1 + Cl (hydrogen chloride): -123; -121
- COc1ccc2ccc(C(C)(C)C)cc2n1 + ClCl (chlorine) = CC(C)(C)c1ccc2ccc(OCCl)nc2c1 + Cl (hydrogen chloride): -123; -120
- COc1ccc2ccc(C(C)(C)C)cc2n1 + ClCl (chlorine) = COc1ccc2c(Cl)cc(C(C)(C)C)cc2n1 + Cl (hydrogen chloride): -125; -122
- COc1ccc2ccc(C(C)(C)C)nc2c1 + ClCl (chlorine) = CC(C)(C)c1ccc2ccc(OCCl)cc2n1 + Cl (hydrogen chloride): -124; -121
- COc1ccc2ccc(C(C)(C)C)nc2c1 + ClCl (chlorine) = COc1cc(Cl)c2ccc(C(C)(C)C)nc2c1 + Cl (hydrogen chloride): -122; -120
- COc1ccc2ccc(C(C)(C)C)nc2c1 + O[N+](=O)[O-] (nitric acid) = COc1cc([N+](=O)[O-])c2ccc(C(C)(C)C)nc2c1 + O (water): -112; -106
- COc1ccc2ccc(C(C)(C)C)nc2c1 + C (methane) = CC (ethane) + COc1ccc2ccc(C(C)C)nc2c1: 17; 10
- COc1ccc2ccc(C(C)(C)C)nc2c1 + ClCl (chlorine) = COc1ccc2cc(Cl)c(C(C)(C)C)nc2c1 + Cl (hydrogen chloride): -105; -103
- COc1ccc2ccc(C(C)(C)C)nc2c1 + ClCl (chlorine) = COc1ccc2ccc(C(C)(C)CCl)nc2c1 + Cl (hydrogen chloride): -123; -120
- COc1ccc2ccc(C(C)(C)C)nc2c1 + O[N+](=O)[O-] (nitric acid) = COc1ccc2ccc(C(C)(C)C)nc2c1[N+](=O)[O-] + O (water): -91; -87
- COc1ccc2ccc(C(C)C)cc2n1 + ClCl (chlorine) = COc1nc2cc(C(C)C)ccc2cc1Cl + Cl (hydrogen chloride): -113; -111
- COc1ccc2ccc(C(C)C)cc2n1 + O[N+](=O)[O-] (nitric acid) = COc1ccc2c([N+](=O)[O-])cc(C(C)C)cc2n1 + O (water): -116; -111
- COc1ccc2ccc(C(C)C)cc2n1 + C (methane) = CCC (propane) + COc1ccc2ccc(C)cc2n1: 16; 6
- COc1ccc2ccc(C(C)C)cc2n1 + O[N+](=O)[O-] (nitric acid) = COc1cc([N+](=O)[O-])c2ccc(C(C)C)cc2n1 + O (water): -106; -100
- COc1ccc2ccc(C(C)C)cc2n1 + ClCl (chlorine) = COc1ccc2ccc(C(C)(C)Cl)cc2n1 + Cl (hydrogen chloride): -131; -126
- COc1ccc2ccc(C(C)C)cc2n1 + ClCl (chlorine) = CC(C)c1ccc2ccc(OCCl)nc2c1 + Cl (hydrogen chloride): -123; -120
- COc1ccc2ccc(C(C)C)cc2n1 + ClCl (chlorine) = COc1ccc2c(Cl)cc(C(C)C)cc2n1 + Cl (hydrogen chloride): -124; -122
- COc1ccc2ccc(C(F)(F)F)cc2n1 + ClCl (chlorine) = COc1cc(Cl)c2ccc(C(F)(F)F)cc2n1 + Cl (hydrogen chloride): -120; -118
- COc1ccc2ccc(C(F)(F)F)cc2n1 + O[N+](=O)[O-] (nitric acid) = COc1ccc2c([N+](=O)[O-])cc(C(F)(F)F)cc2n1 + O (water): -106; -100
- COc1ccc2ccc(C(F)(F)F)cc2n1 + C (methane) = COc1ccc2ccc(C)cc2n1 + FC(F)F (fluoroform): 21; 11
- COc1ccc2ccc(C(F)(F)F)cc2n1 + ClCl (chlorine) = COc1ccc2c(Cl)cc(C(F)(F)F)cc2n1 + Cl (hydrogen chloride): -118; -116
- COc1ccc2ccc(C(F)(F)F)cc2n1 + ClCl (chlorine) = FC(F)(F)c1ccc2ccc(OCCl)nc2c1 + Cl (hydrogen chloride): -120; -117
- COc1ccc2ccc(C(F)(F)F)cc2n1 + O[N+](=O)[O-] (nitric acid) = COc1cc([N+](=O)[O-])c2ccc(C(F)(F)F)cc2n1 + O (water): -100; -94
- COc1ccc2ccc(C(F)(F)F)nc2c1 + O[N+](=O)[O-] (nitric acid) = COc1cc2nc(C(F)(F)F)ccc2cc1[N+](=O)[O-] + O (water): -95; -90
- COc1ccc2ccc(C(F)(F)F)nc2c1 + ClCl (chlorine) = COc1cc(Cl)c2ccc(C(F)(F)F)nc2c1 + Cl (hydrogen chloride): -119; -117
- COc1ccc2ccc(C(F)(F)F)nc2c1 + C (methane) = COc1ccc2ccc(C)nc2c1 + FC(F)F (fluoroform): 9; -2
- COc1ccc2ccc(C(F)(F)F)nc2c1 + O[N+](=O)[O-] (nitric acid) = COc1ccc2ccc(C(F)(F)F)nc2c1[N+](=O)[O-] + O (water): -81; -76
- COc1ccc2ccc(C(F)(F)F)nc2c1 + ClCl (chlorine) = COc1ccc2ccc(C(F)(F)F)nc2c1Cl + Cl (hydrogen chloride): -96; -94
- COc1ccc2ccc(C(F)(F)F)nc2c1 + ClCl (chlorine) = FC(F)(F)c1ccc2ccc(OCCl)cc2n1 + Cl (hydrogen chloride): -122; -119
- COc1ccc2ccc(C(N)=O)nc2c1 + O[N+](=O)[O-] (nitric acid) = COc1ccc2c([N+](=O)[O-])cc(C(N)=O)nc2c1 + O (water): -103; -97
- COc1ccc2ccc(C(N)=O)nc2c1 + O (water) = COc1ccc2ccc(C(=O)O)nc2c1 + N (ammonia): 13; 15
- COc1ccc2ccc(C(N)=O)nc2c1 + ClCl (chlorine) = COc1ccc2cc(Cl)c(C(N)=O)nc2c1 + Cl (hydrogen chloride): -92; -90
- COc1ccc2ccc(C(N)=O)nc2c1 + C (methane) = COc1ccc2ccc(C)nc2c1 + NC=O (formamide): 45; 32
- COc1ccc2ccc(C(N)=O)nc2c1 + ClCl (chlorine) = COc1ccc2c(Cl)cc(C(N)=O)nc2c1 + Cl (hydrogen chloride): -122; -120
- COc1ccc2ccc(C(N)=O)nc2c1 + ClCl (chlorine) = NC(=O)c1ccc2ccc(OCCl)cc2n1 + Cl (hydrogen chloride): -123; -120
- COc1ccc2ccc(C(N)=O)nc2c1 + O[N+](=O)[O-] (nitric acid) = COc1cc([N+](=O)[O-])c2ccc(C(N)=O)nc2c1 + O (water): -106; -100